Heats of reaction (calculated, gas phase, 298.15 K, from a machine-learned potential, ±0.8 kcal/mol)

reaction	type	reaction enthalpy (kcal/mol)	ΔG (kcal/mol)
C=COC(CCC(N)=O)c1ccc(F)cc1 = C=COC(C=CC(N)=O)c1ccc(F)cc1 + hydrogen, [H][H]	reverse of the hydrogenation of the C=C bond	31.1	21.9
CC(Br)OC(C=CC(N)=O)c1ccc(N)cc1 = C=COC(C=CC(N)=O)c1ccc(N)cc1 + hydrogen bromide, Br	reverse of the addition of hydrogen bromide to the C=C bond	21.3	9.8
CC=CC(OC(C)Cl)c1ccc(C(F)(F)F)cc1 = C=COC(C=CC)c1ccc(C(F)(F)F)cc1 + hydrogen chloride, Cl	reverse of the addition of hydrogen chloride to the C=C bond	18.7	8.0
C=COC(CCl)C(O)CC1CC1 = C=COC(C=CC1CC1)CCl + water, O	reverse of the addition of water to the C=C bond	9.6	-1.2
C=COC(c1ccc(N)cc1)C(Br)C(Br)C1CC1 = C=COC(C=CC1CC1)c1ccc(N)cc1 + bromine, BrBr	reverse of the addition of bromine to the C=C bond	28.1	14.8
CC(C)C(C=CC1CCC1)OCCCl = C=COC(C=CC1CCC1)C(C)C + hydrogen chloride, Cl	reverse of the addition of hydrogen chloride to the C=C bond	11.1	0.7
C=COCC=CC1CCC1 + CCOC = C=COC(C=CC1CCC1)COC + methane, C	reverse of the exchange of groups with methane	-4.4	-1.9
C=COC(CF)CCC1CO1 = C=COC(C=CC1CO1)CF + hydrogen, [H][H]	reverse of the hydrogenation of the C=C bond	28.9	19.9